A distorted molecule, calculated positions (Å) and forces (eV/Å, ±0.009). Atoms in the order of the SMILES, hydrogens last

CC(=O)OCCc1ccc(C#N)cc1:

Energy above the relaxed shape: 0.292 eV

25
positions, forces
C 2.303 2.873 -3.091 0.002 0.014 0.013
C 1.965 1.938 -1.970 0.003 -0.031 0.008
O 2.651 1.024 -1.587 -0.024 0.032 -0.008
O 0.769 2.246 -1.431 0.018 -0.010 -0.001
C 0.345 1.400 -0.354 -0.003 0.003 -0.003
C -0.272 0.110 -0.877 -0.042 0.021 0.025
C -0.710 -0.753 0.272 -0.097 -0.152 0.218
C -2.019 -0.699 0.750 -1.221 -0.531 1.152
C -2.491 -1.456 1.872 6.625 -0.225 -2.440
C -1.480 -2.286 2.474 -1.589 0.604 -0.088
C -1.876 -3.072 3.607 0.149 -0.100 0.072
N -2.196 -3.701 4.526 -0.028 -0.007 0.007
C -0.166 -2.350 2.006 -0.213 0.171 -0.120
C 0.210 -1.585 0.913 -0.032 0.009 0.003
H 3.287 2.635 -3.476 -0.006 0.001 0.002
H 1.559 2.776 -3.878 -0.001 -0.006 -0.010
H 2.272 3.900 -2.735 0.008 -0.008 -0.001
H 1.193 1.182 0.291 0.008 -0.002 0.000
H -0.389 1.985 0.196 -0.003 -0.001 -0.004
H 0.471 -0.413 -1.477 -0.001 -0.009 0.001
H -1.121 0.354 -1.516 -0.003 0.002 -0.007
H -2.740 -0.060 0.259 0.052 0.091 -0.134
H -3.425 -1.418 2.210 -3.577 0.140 1.295
H 0.546 -2.996 2.498 -0.042 -0.005 0.025
H 1.227 -1.633 0.547 0.018 -0.001 -0.005